Reaction energies (calculated, gas phase, 298.15 K, from a machine-learned potential, ±0.8 kcal/mol)

reaction: heat of reaction (kcal/mol)
CN(C)CCCc1ccccc1 + O[N+](=O)[O-] = CN(C)CCCc1ccc([N+](=O)[O-])cc1 + O: -31.6
COc1ccc(C=CC(=O)OCN)cc1 + C = CC=Cc1ccc(OC)cc1 + NCOC=O: 11.2
O=CN(Cc1ccccc1)CC1CC1 + C = CN(C=O)CC1CC1 + Cc1ccccc1: 4.9
C#CN1CCC(OC)C1 + [H][H] = C=CN1CCC(OC)C1: -47.4